# Bond dissociation enthalpies (computed, gas phase, 298.15 K, ±2 kJ/mol)

## OB(O)c1ccoc1Cl

bond	radicals formed	bond dissociation enthalpy (kJ/mol)
B-O	[OH] + O[B]c1ccoc1Cl	609.9
C-B	O[B]O + Clc1[c]cco1	528.6
C-Cl	OB(O)c1[c]occ1 + [Cl]	414.5
O-H	[O]B(O)c1ccoc1Cl + [H]	473.3
C-H	OB(O)c1[c]coc1Cl + [H]	502.1
C-H	OB(O)c1c[c]oc1Cl + [H]	503.5

## OB(O)c1ccsc1

bond	radicals formed	bond dissociation enthalpy (kJ/mol)
B-O	[OH] + O[B]c1ccsc1	612.6
C-B	O[B]O + [c]1ccsc1	501.7
O-H	[O]B(O)c1ccsc1 + [H]	473.7
C-H	OB(O)c1[c]csc1 + [H]	483.4
C-H	OB(O)c1c[c]sc1 + [H]	484.3
C-H	OB(O)c1[c]scc1 + [H]	491.9